**Calculated enthalpies of isomers (gas phase, 298.15 K, ±0.01 eV)**

**C5H10F2N2O**

isomer               enthalpy above the lowest of these (eV)
CN(C)C/C(=N/O)C(F)F  0.200
CN(C)C/C(=N\O)C(F)F  0.000

**C7H13ClS2**

isomer                          enthalpy above the lowest of these (eV)
CS[C@@H]1CC[C@H](Cl)C[C@@H]1S   0.039
CS[C@@H]1CC[C@@H](Cl)C[C@H]1S   0.017
CS[C@@H]1CC[C@@H](Cl)C[C@@H]1S  0.006
CS[C@@H]1CC[C@H](Cl)C[C@H]1S    0.000

**C6H13NS**

isomer                  enthalpy above the lowest of these (eV)
C=CCSCN(C)C             1.345
CC[C@@H]1C[C@@H](N)CS1  0.000

**C11H13NO4**

isomer                            enthalpy above the lowest of these (eV)
COCCO/C=C/c1ccc([N+](=O)[O-])cc1  0.038
COCCO/C=C\c1ccc([N+](=O)[O-])cc1  0.000